Isomers (calculated, gas phase, 298.15 K)

**C11H15NO2 (±0.03 eV)**

isomer	relative enthalpy (eV)
NC(=O)C[C@H](O)CCc1ccccc1	0.000
O=N[C@H](CCCO)Cc1ccccc1	3.120
COC/C=C(\O)Cc1ccc(N)cc1	1.572
NCCOC(=O)CCc1ccccc1	0.476
CC(=O)O[C@H](CCN)c1ccccc1	0.446
CN(C)COC(=O)Cc1ccccc1	0.835

**C10H17N (±0.009 eV)**

isomer	relative enthalpy (eV)
C1C[C@H]2CCC[C@]23NC[C@@H]3C1	0.000
C1C[C@H]2CCC[C@@]23NC[C@@H]3C1	1.737
C1C[C@H]2CCC[C@]23NC[C@H]3C1	0.528
C1C[C@H]2CCC[C@@]23NC[C@H]3C1	0.148

**C5H7FN2O2S (±0.02 eV)**

isomer	relative enthalpy (eV)
CO[C@H](F)COc1csnn1	0.594
CS(=O)(=O)c1cc(CF)[nH]n1	0.000

**C11H16ClNSi (±0.01 eV)**

isomer	relative enthalpy (eV)
C[Si](C)(C)/C=N/Cc1ccc(Cl)cc1	0.000
C[Si](C)(C)/C=N\Cc1ccc(Cl)cc1	0.136

**C8H15NO3 (±0.01 eV)**

isomer	relative enthalpy (eV)
CN(C)[C@H]1COC(=O)[C@H]1CCO	0.010
CN(C)[C@H]1COC(=O)[C@@H]1CCO	0.000

**C9H20N2O2 (±0.01 eV)**

isomer	relative enthalpy (eV)
CCO[C@H]1C[C@H](C)N([C@@H](C)N)[C@H]1O	0.000
CCO[C@H]1C[C@H](C)N([C@@H](C)N)[C@@H]1O	0.000
CCO[C@H]1C[C@H](C)N([C@H](C)N)[C@@H]1O	0.036
CCO[C@H]1C[C@H](C)N([C@H](C)N)[C@H]1O	0.038